Conformers of C[S@](=O)/C(O)=C/C(=O)Cc1ccc(N)cc1 (calculated, isolated molecules, atoms numbered as in the SMILES, hydrogens last, machine-learned potential, ±0.1 kcal/mol)

{"conformer": "1", "shape": "C1-S2-C4-O5 -67°; S2-C4-O5-H20 -177°; C4-C6-C7-O8 -1°; C6-C7-C9-C10 -73°; C7-C9-C10-C11 103°; hydrogen bond O5-H···O8 1.66 Å", "delta_e_kcal_per_mol": 0.00}
{"conformer": "2", "shape": "C1-S2-C4-O5 -65°; S2-C4-O5-H20 -177°; C4-C6-C7-O8 0°; C6-C7-C9-C10 -61°; C7-C9-C10-C11 107°; hydrogen bond O5-H···O8 1.66 Å", "delta_e_kcal_per_mol": 0.02}
{"conformer": "3", "shape": "C1-S2-C4-O5 -67°; S2-C4-O5-H20 -177°; C4-C6-C7-O8 -2°; C6-C7-C9-C10 -76°; C7-C9-C10-C11 -77°; hydrogen bond O5-H···O8 1.66 Å", "delta_e_kcal_per_mol": 0.03}
{"conformer": "4", "shape": "C1-S2-C4-O5 -66°; S2-C4-O5-H20 -177°; C4-C6-C7-O8 -1°; C6-C7-C9-C10 -65°; C7-C9-C10-C11 -73°; hydrogen bond O5-H···O8 1.66 Å", "delta_e_kcal_per_mol": 0.03}